Conformers of Brc1cccc(/N=C\[C@@H]2CCCO2)c1 (calculated, gas phase, atoms numbered as in the SMILES, hydrogens last, ±0.1 kcal/mol)

| conformer | shape | ΔE (kcal/mol) |
| --- | --- | --- |
| 1 | C5-C6-N7-C8 -104°; N7-C8-C9-C10 -99° | 0.00 |
| 2 | C5-C6-N7-C8 -107°; N7-C8-C9-C10 -94° | 0.13 |
| 3 | C5-C6-N7-C8 -117°; N7-C8-C9-C10 -99° | 0.15 |
| 4 | C5-C6-N7-C8 126°; N7-C8-C9-C10 -140° | 0.83 |
| 5 | C5-C6-N7-C8 -65°; N7-C8-C9-C10 -132° | 1.22 |